# Geometry (computed, gas phase, Å, at the energy minimum)

## CC(C)CCP(C)C, C7H17P

25
CC(C)CCP(C)C C7H17P
H -0.038 -0.594 1.242
P 0.416 -1.706 -1.550
H 0.569 -0.718 -3.764
H 2.402 -2.942 -0.907
C 1.291 -1.128 -3.059
H 0.316 2.428 0.398
H 2.573 -1.230 -0.467
H 0.530 1.742 2.010
C -0.206 2.148 1.312
H -2.898 0.145 2.157
C -0.742 -0.189 0.506
H -0.738 0.400 -1.565
C -1.304 1.123 1.053
H 1.565 -2.319 0.510
H -1.438 0.444 3.100
C 1.881 -2.074 -0.503
H -0.618 3.055 1.753
H 1.785 -1.972 -3.539
H -1.554 -0.916 0.425
H -1.989 1.531 0.303
H 0.835 0.566 -0.788
C -2.092 0.858 2.330
H 2.036 -0.365 -2.829
H -2.528 1.777 2.723
C -0.055 -0.067 -0.850

Rotational constants (GHz): 3.332, 0.686, 0.664

## CSC1(C)CCC1, C6H12S

19
CSC1(C)CCC1 C6H12S
C 0.563 0.616 1.005
C 1.597 -1.195 -1.599
C -1.446 -0.163 1.026
H 1.610 0.322 0.962
C -0.386 0.053 -0.086
H 0.498 1.705 1.034
S 0.123 -1.594 -0.646
H 2.075 -2.140 -1.844
C -0.755 0.966 -1.234
H -2.020 -1.088 0.993
H 0.102 1.157 -1.880
H 1.350 -0.676 -2.522
H 2.289 -0.596 -1.010
H 0.054 -1.012 2.378
H -1.102 1.926 -0.849
H -0.546 0.550 2.970
H -1.547 0.524 -1.838
H -2.133 0.683 1.057
C -0.327 -0.038 2.082

Rotational constants (GHz): 3.268, 1.730, 1.561

## CC/C=C/C=C/COC, C8H14O

23
CC/C=C/C=C/COC C8H14O
H 2.081 2.615 -0.861
C -3.698 -1.072 1.148
H 1.970 0.218 1.072
H -4.751 -0.878 1.325
H 3.902 0.964 -1.371
H -1.814 -2.662 0.433
C -0.303 -0.596 -0.082
H 0.207 1.177 -1.231
C 1.653 0.860 0.254
H 2.609 2.672 0.811
H 0.023 -1.219 0.746
H 4.408 0.997 0.315
C 2.536 2.023 -0.065
H 4.577 2.442 -0.678
H -3.300 -1.679 1.967
H -2.344 -2.779 -1.254
H -3.155 -0.124 1.122
C -2.269 -2.109 -0.398
H -1.772 -0.301 -1.557
C 0.531 0.549 -0.407
C 3.940 1.583 -0.475
O -3.605 -1.762 -0.080
C -1.426 -0.920 -0.735

Rotational constants (GHz): 5.956, 0.451, 0.437

## CC/C=C/C=C\COC, C8H14O

23
CC/C=C/C=C\COC C8H14O
H 0.641 0.127 4.299
H 1.977 -0.746 1.130
O 2.096 0.289 2.912
H 2.121 2.341 1.092
H -0.962 1.135 -2.150
C 0.739 0.057 3.220
H 0.508 -0.843 -0.355
C 1.761 1.369 0.775
C -2.873 -0.968 -2.167
C 0.846 1.316 -0.206
H -3.353 -1.827 -2.634
H 0.085 0.795 2.749
H 3.431 0.214 1.420
H 0.521 2.253 -0.647
C 2.346 0.208 1.518
H -3.144 -0.955 -1.112
H -1.120 -1.088 -3.400
C -0.678 0.166 -1.746
H -3.278 -0.066 -2.627
C 0.227 0.123 -0.758
H 0.430 -0.942 2.895
C -1.356 -1.028 -2.335
H -0.963 -1.934 -1.871

Rotational constants (GHz): 3.238, 0.587, 0.536

## CC/C=C\C=C/COC, C8H14O

23
CC/C=C\C=C/COC C8H14O
C -1.187 -1.385 0.678
C -0.588 -2.737 0.453
C 0.879 -0.008 0.526
H -1.153 0.680 0.878
H -2.264 -1.374 0.810
H 1.469 -0.889 0.308
C 0.946 2.512 0.876
H -0.880 -3.391 1.278
H -2.154 -3.410 -0.889
H -0.121 2.449 1.105
H -0.745 -2.747 -1.708
C 1.533 1.164 0.588
C -0.550 -0.203 0.711
H 1.448 2.955 1.735
C 0.366 3.103 -1.317
H -0.699 3.134 -1.066
H 0.576 3.851 -2.076
H 0.500 -2.691 0.464
H 0.602 2.112 -1.711
O 1.157 3.420 -0.193
H -0.672 -4.359 -0.990
C -1.066 -3.352 -0.862
H 2.601 1.167 0.403

Rotational constants (GHz): 3.725, 0.589, 0.561

## CC/C=C\C=C\COC, C8H14O

23
CC/C=C\C=C\COC C8H14O
H -2.129 3.702 0.175
C -1.555 -0.137 -0.469
H -0.630 -2.617 0.014
H -0.529 4.236 -0.336
H 2.874 -1.268 1.598
H 2.489 -2.530 2.789
C -0.191 -0.635 -0.531
H -0.694 2.990 0.905
H -2.307 -0.864 -0.183
C -1.111 3.370 -0.027
H -0.075 1.970 -1.299
H 1.197 -1.503 2.130
H 1.611 -3.243 -1.054
H 0.598 0.059 -0.800
C 0.140 -1.907 -0.271
C -1.955 1.120 -0.718
O 1.965 -2.993 0.898
H -1.479 2.706 -2.037
H 2.224 -1.633 -0.641
H -3.013 1.338 -0.610
C 1.539 -2.432 -0.331
C 2.134 -2.015 1.902
C -1.099 2.285 -1.104

Rotational constants (GHz): 3.288, 0.573, 0.527